Calculated geometry (gas phase, Å, at the energy minimum):

CC(=O)N[C@H](C#N)Cc1ccc([N+](=O)[O-])cc1, C11H11N3O3:

Rotational constants (GHz): 0.779, 0.265, 0.223

28
C11H11N3O3
H -0.48 -1.77 0.92
N 1.29 -0.61 3.45
O 1.48 -2.96 -1.22
O -3.21 3.41 -1.32
H -1.71 -3.07 -0.43
H 2.22 -0.47 -0.90
C -0.06 0.80 -1.12
C 1.60 -1.32 0.95
C -0.51 2.71 0.86
H 2.43 -2.03 0.87
C 1.43 -0.95 2.36
N 0.40 -2.02 0.51
H -1.82 1.63 -2.07
C -1.35 2.60 -0.23
H 1.24 1.90 1.80
C 1.94 -0.09 0.08
H -0.77 -4.50 -0.92
O -2.65 4.33 0.56
C 0.80 0.88 -0.03
C -0.86 -3.42 -1.02
H 0.12 0.07 -1.90
C 0.57 1.84 0.95
N -2.49 3.52 -0.34
C -1.15 1.67 -1.24
H -0.70 3.45 1.62
C 0.44 -2.79 -0.61
H 2.82 0.39 0.52
H -1.04 -3.20 -2.07

CS(=O)(=O)c1cc(N)ccn1, C6H8N2O2S:

Rotational constants (GHz): 2.019, 0.671, 0.564

19
C6H8N2O2S
H 0.44 -2.55 3.05
H -2.82 -1.22 -0.06
N -1.31 0.11 -0.46
C 0.74 -0.20 0.78
C -1.12 -1.65 1.16
H -0.92 1.54 -2.71
C 0.20 -1.29 1.48
S 0.59 1.89 -0.95
O -0.13 3.04 -0.48
N 0.94 -2.00 2.38
C -0.06 0.44 -0.14
H 0.65 0.72 -2.99
H 1.76 0.14 0.95
O 2.02 1.85 -0.82
C -1.81 -0.93 0.20
H 1.75 -1.53 2.76
H -1.59 -2.49 1.65
C 0.16 1.62 -2.64
H 0.52 2.50 -3.17

CC=C(C1CC1)C1CC1, C9H14:

Rotational constants (GHz): 2.220, 1.277, 0.895

23
C9H14
H -0.99 -2.77 -0.56
H -2.78 1.62 -0.60
C 0.07 -2.65 -0.75
H 1.79 1.47 -1.22
C 0.67 0.92 0.62
C 1.73 1.66 -0.16
H 1.50 -1.04 -1.19
H 1.94 -2.83 0.44
H -1.91 1.68 0.93
H 0.96 0.65 1.63
C 0.51 2.39 0.34
H 0.48 -2.33 1.40
H -1.92 -0.84 -0.86
C 0.96 -2.40 0.44
C -1.46 -0.04 -0.29
H -3.25 0.55 0.71
H -0.22 2.68 -0.39
C -2.39 1.02 0.22
C 0.67 -1.29 -0.55
H 0.63 3.07 1.17
H 0.45 -3.25 -1.56
H 2.68 1.85 0.32
C -0.13 -0.12 -0.09

CC(C)C1=CC1, C6H10:

Rotational constants (GHz): 6.091, 2.644, 2.042

16
C6H10
C 0.57 0.44 -1.55
C -1.22 -1.16 1.17
H 0.17 1.65 0.16
C -2.21 -0.45 0.27
C -0.73 -0.21 0.44
H -2.91 0.25 0.70
H -2.57 -0.96 -0.62
H 1.36 1.09 -1.92
H -1.10 -1.94 1.90
H 1.95 -0.82 0.51
H 1.57 0.35 1.78
H -0.35 0.68 -2.07
H 0.84 -0.59 -1.79
C 1.69 0.23 0.70
H 2.52 0.85 0.38
C 0.41 0.60 -0.04

Nc1ccc(C(=S)Cc2ccc(Cl)cc2)cc1, C14H12ClNS:

Rotational constants (GHz): 0.529, 0.213, 0.172

29
C14H12ClNS
H -2.76 1.78 0.35
C -0.22 -0.54 -1.28
H 3.24 -1.62 -3.82
H -1.88 4.01 0.99
C -0.81 -1.71 0.86
C -1.87 -0.67 1.12
H 0.28 -0.09 2.70
H -2.50 -1.03 1.93
H 0.34 0.41 -3.11
C 1.84 -2.32 -1.76
Cl 0.31 4.74 2.64
C 0.30 2.04 2.68
S -0.60 -2.92 1.94
H 2.35 -0.28 -4.28
C 0.01 -1.57 -0.35
N 2.34 -1.18 -3.83
H 1.16 2.13 3.33
C -0.20 0.80 2.32
C -1.90 1.85 1.01
H -1.01 0.18 -1.11
C 0.55 -0.40 -2.42
C 1.60 -1.29 -2.68
C -1.30 0.69 1.48
H 1.26 -3.25 0.07
C -0.31 3.19 2.19
C 1.06 -2.45 -0.63
H -2.51 -0.56 0.24
C -1.42 3.11 1.36
H 2.64 -3.02 -1.95

C=C[C@H](OC/C=C/C)C(N)=O, C8H13NO2:

Rotational constants (GHz): 1.429, 0.641, 0.555

24
C8H13NO2
H 0.58 0.07 0.85
C -1.05 -0.36 -0.96
H -1.45 -1.09 -0.26
C 1.05 -0.61 0.12
N 2.81 0.28 -1.30
H 3.74 0.59 -1.48
C -2.01 1.29 0.65
H -1.47 -0.55 -1.94
H 1.60 -2.08 1.65
H 2.14 0.19 -2.04
C 0.60 -3.07 0.08
C 1.10 -2.00 0.69
H -1.89 2.86 2.09
C 2.48 -0.09 -0.05
H 0.12 -2.99 -0.89
O 3.22 -0.03 0.91
O 0.36 -0.54 -1.11
H -2.04 3.42 0.42
H -1.08 1.84 -1.15
H -2.30 0.46 1.28
H -3.44 2.76 1.28
C -2.36 2.66 1.13
H 0.67 -4.05 0.53
C -1.39 1.03 -0.50